Computed conformers (gas phase, atoms numbered as in the SMILES, hydrogens last, ±0.1 kcal/mol)

C#C[C@@]1(Cl)[C@H](C=C)CSC[C@]1(CC(F)(F)F)C(=O)O

conformer: shape, energy above the lowest (kcal/mol)
- 1: C3-C5-C6-C7 119°; C10-C11-C12-C13 -64°; C11-C12-C13-F14 -178°; C10-C11-C17-O18 7°; C11-C17-O19-H31 9°; C2 on C3 equatorial; Cl4 on C3 axial; C6 on C5 equatorial; C12 on C11 axial; C17 on C11 equatorial, 0.00
- 2: C3-C5-C6-C7 101°; C10-C11-C12-C13 -52°; C11-C12-C13-F14 -167°; C10-C11-C17-O18 172°; C11-C17-O19-H31 175°; C2 on C3 axial; Cl4 on C3 equatorial; C6 on C5 axial; C12 on C11 equatorial; C17 on C11 axial, 1.60
- 3: C3-C5-C6-C7 108°; C10-C11-C12-C13 -49°; C11-C12-C13-F14 78°; C10-C11-C17-O18 158°; C11-C17-O19-H31 -12°; C2 on C3 axial; Cl4 on C3 equatorial; C6 on C5 axial; C12 on C11 equatorial; C17 on C11 axial, 2.14
- 4: C3-C5-C6-C7 -125°; C10-C11-C12-C13 48°; C11-C12-C13-F14 177°; C10-C11-C17-O18 5°; C11-C17-O19-H31 -180°; C2 on C3 equatorial; Cl4 on C3 axial; C6 on C5 equatorial; C12 on C11 axial; C17 on C11 equatorial, 4.48
- 5: C3-C5-C6-C7 105°; C10-C11-C12-C13 -174°; C11-C12-C13-F14 157°; C10-C11-C17-O18 52°; C11-C17-O19-H31 -179°; C2 on C3 axial; Cl4 on C3 equatorial; C6 on C5 axial; C12 on C11 equatorial; C17 on C11 axial, 5.43

N#CC[C@@H](N[SiH3])C(=O)O

- 1: C2-C3-C4-N5 -60°; C3-C4-N5-Si6 -148°; C3-C4-C7-O8 -122°; C4-C7-O9-H17 -179°, 0.00
- 2: C2-C3-C4-N5 -62°; C3-C4-N5-Si6 -72°; C3-C4-C7-O8 -119°; C4-C7-O9-H17 -178°, 0.02
- 3: C2-C3-C4-N5 -51°; C3-C4-N5-Si6 -95°; C3-C4-C7-O8 38°; C4-C7-O9-H17 4°, 0.19
- 4: C2-C3-C4-N5 -59°; C3-C4-N5-Si6 -85°; C3-C4-C7-O8 59°; C4-C7-O9-H17 177°, 0.99
- 5: C2-C3-C4-N5 59°; C3-C4-N5-Si6 46°; C3-C4-C7-O8 28°; C4-C7-O9-H17 7°, 1.42

COC(=O)CO/C=C/SC

- 1: C1-O2-C3-O4 2°; O2-C3-C5-O6 28°; C3-C5-O6-C7 69°; C5-O6-C7-C8 1°; C7-C8-S9-C10 115°, 0.00
- 2: C1-O2-C3-O4 -2°; O2-C3-C5-O6 169°; C3-C5-O6-C7 -74°; C5-O6-C7-C8 0°; C7-C8-S9-C10 -111°, 0.04
- 3: C1-O2-C3-O4 0°; O2-C3-C5-O6 179°; C3-C5-O6-C7 179°; C5-O6-C7-C8 -1°; C7-C8-S9-C10 -116°, 0.87
- 4: C1-O2-C3-O4 -1°; O2-C3-C5-O6 -15°; C3-C5-O6-C7 178°; C5-O6-C7-C8 -1°; C7-C8-S9-C10 -118°, 1.14

COC(=O)CO/C=C\SC

- 1: C1-O2-C3-O4 0°; O2-C3-C5-O6 175°; C3-C5-O6-C7 79°; C5-O6-C7-C8 -162°; C7-C8-S9-C10 38°, 0.00
- 2: C1-O2-C3-O4 0°; O2-C3-C5-O6 173°; C3-C5-O6-C7 72°; C5-O6-C7-C8 157°; C7-C8-S9-C10 -165°, 0.18
- 3: C1-O2-C3-O4 1°; O2-C3-C5-O6 7°; C3-C5-O6-C7 77°; C5-O6-C7-C8 -166°; C7-C8-S9-C10 36°, 0.62
- 4: C1-O2-C3-O4 1°; O2-C3-C5-O6 4°; C3-C5-O6-C7 -77°; C5-O6-C7-C8 169°; C7-C8-S9-C10 -168°, 0.70
- 5: C1-O2-C3-O4 2°; O2-C3-C5-O6 -1°; C3-C5-O6-C7 79°; C5-O6-C7-C8 -6°; C7-C8-S9-C10 -123°, 0.95